## Calculated reaction energies (gas phase, 298.15 K, from a machine-learned potential, ±0.8 kcal/mol)

reaction: reaction enthalpy (kcal/mol), ΔG (kcal/mol), log10 K
- Oc1cccc2cc(Br)[nH]c12 + hydrogen chloride (Cl) -> Oc1cccc2cc(Cl)[nH]c12 + hydrogen bromide (Br): 1.0, 1.1, -0.8
- Oc1cccc2cc(Br)[nH]c12 + chlorine (ClCl) -> Oc1cc(Cl)cc2cc(Br)[nH]c12 + hydrogen chloride (Cl): -29.1, -28.6, 21.0
- Oc1cccc2cc(Br)[nH]c12 + chlorine (ClCl) -> Oc1cccc2c(Cl)c(Br)[nH]c12 + hydrogen chloride (Cl): -26.8, -26.4, 19.4
- Oc1cccc2cc(Br)[nH]c12 + nitric acid (O[N+](=O)[O-]) -> O=[N+]([O-])c1ccc(O)c2[nH]c(Br)cc12 + water (O): -31.8, -30.2, 22.1
- Oc1cccc2cc(C(F)(F)F)[nH]c12 + chlorine (ClCl) -> Oc1cc(Cl)cc2cc(C(F)(F)F)[nH]c12 + hydrogen chloride (Cl): -28.8, -28.3, 20.8
- Oc1cccc2cc(C(F)(F)F)[nH]c12 + nitric acid (O[N+](=O)[O-]) -> O=[N+]([O-])c1c(C(F)(F)F)[nH]c2c(O)cccc12 + water (O): -26.1, -24.2, 17.7
- Oc1cccc2cc(C(F)(F)F)[nH]c12 + methane (C) -> Cc1cc2cccc(O)c2[nH]1 + fluoroform (FC(F)F): 2.1, 0.0, -0.0
- Oc1cccc2cc(C(F)(F)F)[nH]c12 + chlorine (ClCl) -> Oc1cccc2c(Cl)c(C(F)(F)F)[nH]c12 + hydrogen chloride (Cl): -26.0, -25.6, 18.8
- Oc1cccc2cc(Cc3ccccc3)[nH]c12 + nitric acid (O[N+](=O)[O-]) -> O=[N+]([O-])c1c(Cc2ccccc2)[nH]c2c(O)cccc12 + water (O): -32.9, -31.2, 22.9
- Oc1cccc2cc(Cc3ccccc3)[nH]c12 + chlorine (ClCl) -> Oc1cccc2cc(C(Cl)c3ccccc3)[nH]c12 + hydrogen chloride (Cl): -28.3, -27.8, 20.4
- Oc1cccc2cc(Cc3ccccc3)[nH]c12 + chlorine (ClCl) -> Oc1c(Cl)ccc2cc(Cc3ccccc3)[nH]c12 + hydrogen chloride (Cl): -31.0, -30.2, 22.2
- Oc1cccc2cc(Cc3ccccc3)[nH]c12 + chlorine (ClCl) -> Oc1ccc(Cl)c2cc(Cc3ccccc3)[nH]c12 + hydrogen chloride (Cl): -30.0, -29.4, 21.6
- Oc1cccc2cc(Cl)[nH]c12 + nitric acid (O[N+](=O)[O-]) -> O=[N+]([O-])c1c(Cl)[nH]c2c(O)cccc12 + water (O): -27.4, -25.8, 18.9
- Oc1cccc2cc(Cl)[nH]c12 + chlorine (ClCl) -> Oc1ccc(Cl)c2cc(Cl)[nH]c12 + hydrogen chloride (Cl): -29.4, -29.0, 21.2
- Oc1cccc2cc(Cl)[nH]c12 + chlorine (ClCl) -> Oc1c(Cl)ccc2cc(Cl)[nH]c12 + hydrogen chloride (Cl): -30.6, -29.9, 22.0
- Oc1cccc2cc(Cl)[nH]c12 + nitric acid (O[N+](=O)[O-]) -> O=[N+]([O-])c1cc(O)c2[nH]c(Cl)cc2c1 + water (O): -31.8, -30.4, 22.3
- Sc1cc2cccc(C3CC3)c2[nH]1 + hydrogen ([H][H]) -> CC(C)c1cccc2cc(S)[nH]c12: -35.7, -27.7, 20.3
- Sc1cc2cccc(C3CC3)c2[nH]1 + nitric acid (O[N+](=O)[O-]) -> O=[N+]([O-])c1c(S)[nH]c2c(C3CC3)cccc12 + water (O): -32.3, -30.2, 22.2
- Sc1cc2cccc(C3CC3)c2[nH]1 + nitric acid (O[N+](=O)[O-]) -> O=[N+]([O-])c1cc(C2CC2)c2[nH]c(S)cc2c1 + water (O): -32.4, -31.0, 22.7
- Sc1cc2cccc(C3CC3)c2[nH]1 + chlorine (ClCl) -> Sc1cc2cccc(C3(Cl)CC3)c2[nH]1 + hydrogen chloride (Cl): -29.7, -28.7, 21.0